Effects of one substituent, calculated (isolated molecules, 298.15 K, from a machine-learned potential, ±0.02 eV):

Bond dissociation enthalpy:

| substituent | molecule | product | bond dissociation enthalpy (eV) |
| --- | --- | --- | --- |
| ethynyl | C#CCOC(=O)C(O)CC | C#C[CH]OC(=O)C(O)CC + [H] | 3.813 |
| methoxycarbonyl | CCC(O)C(=O)OCC(=O)OC | CCC(O)C(=O)O[CH]C(=O)OC + [H] | 4.097 |
| dimethylamino | CCC(O)C(=O)OCN(C)C | CCC(O)C(=O)O[CH]N(C)C + [H] | 4.183 |
| carboxy | CCC(O)C(=O)OCC(=O)O | CCC(O)C(=O)O[CH]C(=O)O + [H] | 4.184 |
| mercapto | CCC(O)C(=O)OCS | CCC(O)C(=O)O[CH]S + [H] | 4.234 |
| hydroxy | CCC(O)C(=O)OCO | CCC(O)C(=O)O[CH]O + [H] | 4.276 |
| ethyl | CCCOC(=O)C(O)CC | CC[CH]OC(=O)C(O)CC + [H] | 4.277 |
| methoxy | CCC(O)C(=O)OCOC | CCC(O)C(=O)O[CH]OC + [H] | 4.285 |
| tert-butyl | CCC(O)C(=O)OCC(C)(C)C | CCC(O)C(=O)O[CH]C(C)(C)C + [H] | 4.307 |
| bromo | CCC(O)C(=O)OCBr | CCC(O)C(=O)O[CH]Br + [H] | 4.321 |
| hydroxymethyl | CCC(O)C(=O)OCCO | CCC(O)C(=O)O[CH]CO + [H] | 4.330 |
| nitro | CCC(O)C(=O)OC[N+](=O)[O-] | CCC(O)C(=O)O[CH][N+](=O)[O-] + [H] | 4.350 |

| substituent | molecule | product | bond dissociation enthalpy (eV) |
| --- | --- | --- | --- |
| trifluoromethyl | COC(O)(CS)C(F)(F)F | CO[C](CS)C(F)(F)F + [OH] | 4.281 |
| hydroxymethyl | COC(O)(CO)CS | CO[C](CO)CS + [OH] | 4.297 |
| H | COC(O)CS | CO[CH]CS + [OH] | 4.315 |
| carboxymethyl | COC(O)(CS)CC(=O)O | CO[C](CS)CC(=O)O + [OH] | 4.336 |
| trifluoromethoxy | COC(O)(CS)OC(F)(F)F | CO[C](CS)OC(F)(F)F + [OH] | 4.437 |
| acetamido | COC(O)(CS)NC(C)=O | CO[C](CS)NC(C)=O + [OH] | 4.462 |

Deprotonation enthalpy:

| substituent | molecule | product | deprotonation enthalpy (eV) |
| --- | --- | --- | --- |
| nitro | O=[N+]([O-])c1ccc(CO)[nH]1 | O=[N+]([O-])c1ccc(CO)[n-]1 | 14.288 |
| trifluoromethyl | OCc1ccc(C(F)(F)F)[nH]1 | OCc1ccc(C(F)(F)F)[n-]1 | 14.558 |
| acetyl | CC(=O)c1ccc(CO)[nH]1 | CC(=O)c1ccc(CO)[n-]1 | 14.715 |
| acetamido | CC(=O)Nc1ccc(CO)[nH]1 | CC(=O)Nc1ccc(CO)[n-]1 | 14.803 |
| fluoro | OCc1ccc(F)[nH]1 | OCc1ccc(F)[n-]1 | 14.809 |
| phenyl | OCc1ccc(-c2ccccc2)[nH]1 | OCc1ccc(-c2ccccc2)[n-]1 | 14.833 |
| methylthio | CSc1ccc(CO)[nH]1 | CSc1ccc(CO)[n-]1 | 14.923 |
| vinyl | C=Cc1ccc(CO)[nH]1 | C=Cc1ccc(CO)[n-]1 | 14.995 |
| aminomethyl | NCc1ccc(CO)[nH]1 | NCc1ccc(CO)[n-]1 | 15.098 |
| dimethylamino | CN(C)c1ccc(CO)[nH]1 | CN(C)c1ccc(CO)[n-]1 | 15.131 |
| ethyl | CCc1ccc(CO)[nH]1 | CCc1ccc(CO)[n-]1 | 15.198 |
| H | OCc1ccc[nH]1 | OCc1ccc[n-]1 | 15.223 |